## Effects of one substituent, computed (gas phase, 298.15 K, ±2 kJ/mol)

### Bond dissociation enthalpy

substituent: molecule | product | bond dissociation enthalpy (kJ/mol)
H: SC1C=CC1 | SC1[CH]C=C1 + [H] | 379.1
ethyl: CCC1=CC(S)C1 | CCC1=CC(S)[CH]1 + [H] | 382.4
trifluoromethoxy: FC(F)(F)OC1=CC(S)C1 | FC(F)(F)OC1=CC(S)[CH]1 + [H] | 384.3
chloromethyl: SC1C=C(CCl)C1 | SC1[CH]C(CCl)=C1 + [H] | 386.6
difluoromethyl: FC(F)C1=CC(S)C1 | FC(F)C1=CC(S)[CH]1 + [H] | 388.9

tert-butyl: CC(C)(C)c1ccc([Si](C)(C)C)cc1 | CC(C)(C)c1c[c]c([Si](C)(C)C)cc1 + [H] | 461.6
hydroxy: C[Si](C)(C)c1ccc(O)cc1 | C[Si](C)(C)c1[c]cc(O)cc1 + [H] | 463.1
isopropenyl: C=C(C)c1ccc([Si](C)(C)C)cc1 | C=C(C)c1c[c]c([Si](C)(C)C)cc1 + [H] | 463.6
phenyl: C[Si](C)(C)c1ccc(-c2ccccc2)cc1 | C[Si](C)(C)c1[c]cc(-c2ccccc2)cc1 + [H] | 463.9
trifluoromethyl: C[Si](C)(C)c1ccc(C(F)(F)F)cc1 | C[Si](C)(C)c1[c]cc(C(F)(F)F)cc1 + [H] | 465.4

### Proton affinity

substituent: molecule | product | proton affinity (kJ/mol)
cyano: N#Cc1ccc(C(N)=O)nn1 | N#Cc1ccc(C(N)=O)n[nH+]1 | 840.7
methylsulfonyl: CS(=O)(=O)c1ccc(C(N)=O)nn1 | CS(=O)(=O)c1ccc(C(N)=O)n[nH+]1 | 870.3
carboxy: NC(=O)c1ccc(C(=O)O)nn1 | NC(=O)c1ccc(C(=O)O)[nH+]n1 | 881.1
ethynyl: C#Cc1ccc(C(N)=O)nn1 | C#Cc1ccc(C(N)=O)n[nH+]1 | 901.8
methoxycarbonyl: COC(=O)c1ccc(C(N)=O)nn1 | COC(=O)c1ccc(C(N)=O)n[nH+]1 | 909.3